Conformers, computed (gas phase, atoms numbered as in the SMILES, hydrogens last, ±0.1 kcal/mol):

C#C/C=C\[C@@H](C=O)N(C)C

| conformer | shape | ΔE (kcal/mol) |
| --- | --- | --- |
| 1 | C3-C4-C5-C6 135°; C4-C5-C6-O7 -9°; C4-C5-N8-C9 -54° | 0.00 |
| 2 | C3-C4-C5-C6 110°; C4-C5-C6-O7 -108°; C4-C5-N8-C9 -179° | 0.58 |
| 3 | C3-C4-C5-C6 93°; C4-C5-C6-O7 111°; C4-C5-N8-C9 60° | 1.17 |
| 4 | C3-C4-C5-C6 75°; C4-C5-C6-O7 137°; C4-C5-N8-C9 159° | 2.34 |

C#C/C=C\[C@@H](C=O)c1ccc([N+](=O)[O-])cc1

| conformer | shape | ΔE (kcal/mol) |
| --- | --- | --- |
| 1 | C3-C4-C5-C6 143°; C4-C5-C6-O7 9°; C4-C5-C8-C9 -73°; C10-C11-N12-O13 -1° | 0.00 |
| 2 | C3-C4-C5-C6 141°; C4-C5-C6-O7 10°; C4-C5-C8-C9 -74°; C10-C11-N12-O13 178° | 0.00 |
| 3 | C3-C4-C5-C6 92°; C4-C5-C6-O7 119°; C4-C5-C8-C9 -65°; C10-C11-N12-O13 -178° | 0.45 |

C#C/C=C/[C@@H](F)C=O

| conformer | shape | ΔE (kcal/mol) |
| --- | --- | --- |
| 1 | C3-C4-C5-F6 -2°; C4-C5-C7-O8 75° | 0.00 |
| 2 | C3-C4-C5-F6 131°; C4-C5-C7-O8 81° | 1.07 |
| 3 | C3-C4-C5-F6 -4°; C4-C5-C7-O8 -122° | 2.03 |

13
C#C/C=C/[C@@H](F)C=O conformer 1, 0.00 kcal/mol
C 2.414 2.489 -0.475
C 1.791 1.456 -0.415
C 1.084 0.223 -0.341
C -0.251 0.156 -0.308
C -1.000 -1.133 -0.213
F -0.137 -2.210 -0.208
C -1.799 -1.165 1.080
O -2.809 -0.529 1.229
H 2.956 3.400 -0.526
H 1.668 -0.687 -0.318
H -0.861 1.050 -0.326
H -1.689 -1.249 -1.051
H -1.366 -1.799 1.872

13
C#C/C=C/[C@@H](F)C=O conformer 2, 1.07 kcal/mol
C 3.106 0.076 1.622
C 1.937 0.101 1.324
C 0.549 0.124 1.005
C 0.082 0.386 -0.221
C -1.372 0.344 -0.541
F -1.733 1.497 -1.226
C -1.703 -0.835 -1.443
O -1.852 -1.950 -1.021
H 4.136 0.054 1.878
H -0.142 -0.090 1.811
H 0.758 0.606 -1.037
H -1.975 0.273 0.364
H -1.791 -0.586 -2.514

13
C#C/C=C/[C@@H](F)C=O conformer 3, 2.03 kcal/mol
C -0.357 -3.305 -1.117
C -0.397 -2.108 -0.962
C -0.475 -0.696 -0.799
C 0.409 -0.000 -0.076
C 0.322 1.483 0.104
F -0.708 2.013 -0.620
C 0.149 1.819 1.577
O -0.773 2.447 2.017
H -0.325 -4.357 -1.248
H -1.288 -0.179 -1.290
H 1.232 -0.501 0.420
H 1.254 1.954 -0.230
H 0.957 1.430 2.224